Reaction thermochemistry (computed, isolated molecules, 298.15 K, machine-learned potential, ±3 kJ/mol):

| reaction | type | heat of reaction (kJ/mol) | ΔG (kJ/mol) |
| --- | --- | --- | --- |
| C1CC2CCCC2C1 + chlorine (ClCl) -> ClC1CC2CCCC2C1 + hydrogen chloride (Cl) | chlorination of a saturated carbon | -135.6 | -132.9 |
| CCc1coc(Br)c1 + chlorine (ClCl) -> CC(Cl)c1coc(Br)c1 + hydrogen chloride (Cl) | chlorination of a saturated carbon | -124.6 | -121.2 |
| CP(C)C1CC1=O + water (O) -> CP(C)C1CC1(O)O | hydration of the carbonyl group | -63.1 | -13.8 |
| C=Cc1csc(C(=O)OC)n1 + water (O) -> COC(=O)c1nc(C(C)O)cs1 | addition of water to the C=C bond | -40.4 | 6.0 |
| OC(S)Cc1ccccc1 + chlorine (ClCl) -> OC(S)C(Cl)c1ccccc1 + hydrogen chloride (Cl) | chlorination of a saturated carbon | -115.2 | -113.7 |
| CN(C)c1cccc(NCC#N)c1 + nitric acid (O[N+](=O)[O-]) -> CN(C)c1cc(NCC#N)cc([N+](=O)[O-])c1 + water (O) | nitration of the aromatic ring with nitric acid | -132.5 | -126.7 |
| O=Cc1ccc(C2CC2)cc1 + methylamine (CN) -> CN=Cc1ccc(C2CC2)cc1 + water (O) | imine formation with methylamine | -20.2 | -15.2 |
| OCCCCc1ccncc1 + chlorine (ClCl) -> OCC(Cl)CCc1ccncc1 + hydrogen chloride (Cl) | chlorination of a saturated carbon | -134.0 | -128.5 |
| O=C(O)CCN=CO + chlorine (ClCl) -> O=C(O)CC(Cl)N=CO + hydrogen chloride (Cl) | chlorination of a saturated carbon | -125.4 | -123.5 |
| OC(Nc1ccc(Cl)nc1S)C1CCCC1 + methane (C) -> methylcyclopentane (CC1CCCC1) + OCNc1ccc(Cl)nc1S | exchange of groups with methane | 33.7 | 21.4 |
| N#CCC(=O)Cc1ccccc1 + nitric acid (O[N+](=O)[O-]) -> N#CCC(=O)Cc1cccc([N+](=O)[O-])c1 + water (O) | nitration of the aromatic ring with nitric acid | -122.8 | -115.8 |
| CN(C=O)CCC#N + methane (C) -> CCC#N + N,N-dimethylformamide (CN(C)C=O) | exchange of groups with methane | 18.3 | 7.1 |